Computed heats of reaction (isolated molecules, 298.15 K, machine-learned potential, ±3 kJ/mol):

{"reaction": "CC(=O)[SiH2]CB(O)O + NO (hydroxylamine) = CC(=NO)[SiH2]CB(O)O + O (water)", "type": "oxime formation", "heat_of_reaction_kj_per_mol": -51.3, "gibbs_energy_of_reaction_kj_per_mol": -49.0}
{"reaction": "CC(=O)[SiH2]CB(O)O + CN (methylamine) = CN=C(C)[SiH2]CB(O)O + O (water)", "type": "imine formation with methylamine", "heat_of_reaction_kj_per_mol": -25.4, "gibbs_energy_of_reaction_kj_per_mol": -20.2}
{"reaction": "CC(=O)[SiH2]CB(O)O + CO (methanol) = COC(C)(O)[SiH2]CB(O)O", "type": "addition of methanol to the carbonyl group", "heat_of_reaction_kj_per_mol": -33.9, "gibbs_energy_of_reaction_kj_per_mol": 22.6}
{"reaction": "CC(=O)[SiH2]CB(O)O + [H][H] (hydrogen) = CC(O)[SiH2]CB(O)O", "type": "hydrogenation of the C=O bond", "heat_of_reaction_kj_per_mol": -58.2, "gibbs_energy_of_reaction_kj_per_mol": -20.4}
{"reaction": "CC(=O)[SiH2]CB(O)O + ClCl (chlorine) = O=C(CCl)[SiH2]CB(O)O + Cl (hydrogen chloride)", "type": "chlorination of a saturated carbon", "heat_of_reaction_kj_per_mol": -91.0, "gibbs_energy_of_reaction_kj_per_mol": -89.4}
{"reaction": "CC(=O)[SiH2]CB(O)O + C#N (hydrogen cyanide) = CC(O)(C#N)[SiH2]CB(O)O", "type": "addition of hydrogen cyanide to the carbonyl group", "heat_of_reaction_kj_per_mol": -49.3, "gibbs_energy_of_reaction_kj_per_mol": -0.2}
{"reaction": "CC(=O)[SiH2]CB(O)O + O (water) = CC(O)(O)[SiH2]CB(O)O", "type": "hydration of the carbonyl group", "heat_of_reaction_kj_per_mol": -17.9, "gibbs_energy_of_reaction_kj_per_mol": 33.5}
{"reaction": "CC(=O)[SiH2]CB(O)O + C (methane) = CC (ethane) + O=C[SiH2]CB(O)O", "type": "exchange of groups with methane", "heat_of_reaction_kj_per_mol": 62.1, "gibbs_energy_of_reaction_kj_per_mol": 56.2}
{"reaction": "CN(C)CC(=O)Nc1cccc(Br)c1 + O (water) = CN(C)CC(=O)O + Nc1cccc(Br)c1", "type": "hydrolysis of the C(=O)-N bond", "heat_of_reaction_kj_per_mol": 20.9, "gibbs_energy_of_reaction_kj_per_mol": 13.3}
{"reaction": "CN(C)CC(=O)Nc1cccc(Br)c1 + Cl (hydrogen chloride) = CN(C)CC(=O)Nc1cccc(Cl)c1 + Br (hydrogen bromide)", "type": "exchange of bromine for chlorine", "heat_of_reaction_kj_per_mol": 4.6, "gibbs_energy_of_reaction_kj_per_mol": 4.3}
{"reaction": "CN(C)CC(=O)Nc1cccc(Br)c1 + ClCl (chlorine) = CN(C)CC(=O)Nc1cc(Cl)cc(Br)c1 + Cl (hydrogen chloride)", "type": "chlorination of the aromatic ring", "heat_of_reaction_kj_per_mol": -119.8, "gibbs_energy_of_reaction_kj_per_mol": -117.1}
{"reaction": "CN(C)CC(=O)Nc1cccc(Br)c1 + C (methane) = CCN(C)C + O=CNc1cccc(Br)c1", "type": "exchange of groups with methane", "heat_of_reaction_kj_per_mol": 50.3, "gibbs_energy_of_reaction_kj_per_mol": 38.9}
{"reaction": "CN(C)CC(=O)Nc1cccc(Br)c1 + ClCl (chlorine) = CN(CCl)CC(=O)Nc1cccc(Br)c1 + Cl (hydrogen chloride)", "type": "chlorination of a saturated carbon", "heat_of_reaction_kj_per_mol": -136.4, "gibbs_energy_of_reaction_kj_per_mol": -133.6}
{"reaction": "CN(C)CC(=O)Nc1cccc(Br)c1 + ClCl (chlorine) = CN(C)CC(=O)Nc1ccc(Cl)c(Br)c1 + Cl (hydrogen chloride)", "type": "chlorination of the aromatic ring", "heat_of_reaction_kj_per_mol": -113.3, "gibbs_energy_of_reaction_kj_per_mol": -110.2}
{"reaction": "CN(C)CC(=O)Nc1cccc(Br)c1 + C (methane) = CC(=O)Nc1cccc(Br)c1 + CN(C)C (trimethylamine)", "type": "exchange of groups with methane", "heat_of_reaction_kj_per_mol": 27.9, "gibbs_energy_of_reaction_kj_per_mol": 16.8}
{"reaction": "CN(C)CC(=O)Nc1cccc(Br)c1 + O[N+](=O)[O-] (nitric acid) = CN(C)CC(=O)Nc1ccc([N+](=O)[O-])c(Br)c1 + O (water)", "type": "nitration of the aromatic ring with nitric acid", "heat_of_reaction_kj_per_mol": -100.6, "gibbs_energy_of_reaction_kj_per_mol": -93.9}
{"reaction": "C=Cc1cnccc1S + C=CC=C (1,3-butadiene) = Sc1ccncc1C1CC=CCC1", "type": "Diels-Alder reaction with 1,3-butadiene", "heat_of_reaction_kj_per_mol": -154.5, "gibbs_energy_of_reaction_kj_per_mol": -92.9}
{"reaction": "C=Cc1cnccc1S + Br (hydrogen bromide) = Sc1ccncc1CCBr", "type": "addition of hydrogen bromide to the C=C bond", "heat_of_reaction_kj_per_mol": -66.4, "gibbs_energy_of_reaction_kj_per_mol": -22.2}
{"reaction": "C=Cc1cnccc1S + O (water) = OCCc1cnccc1S", "type": "addition of water to the C=C bond", "heat_of_reaction_kj_per_mol": -34.5, "gibbs_energy_of_reaction_kj_per_mol": 12.0}
{"reaction": "C=Cc1cnccc1S + O[N+](=O)[O-] (nitric acid) = C=Cc1cncc([N+](=O)[O-])c1S + O (water)", "type": "nitration of the aromatic ring with nitric acid", "heat_of_reaction_kj_per_mol": -107.0, "gibbs_energy_of_reaction_kj_per_mol": -99.9}
{"reaction": "C=Cc1cnccc1S + BrBr (bromine) = Sc1ccncc1C(Br)CBr", "type": "addition of bromine to the C=C bond", "heat_of_reaction_kj_per_mol": -105.7, "gibbs_energy_of_reaction_kj_per_mol": -56.8}
{"reaction": "C=Cc1cnccc1S + [H][H] (hydrogen) = CCc1cnccc1S", "type": "hydrogenation of the C=C bond", "heat_of_reaction_kj_per_mol": -123.3, "gibbs_energy_of_reaction_kj_per_mol": -87.4}
{"reaction": "C=Cc1cnccc1S + ClCl (chlorine) = C=Cc1cncc(Cl)c1S + Cl (hydrogen chloride)", "type": "chlorination of the aromatic ring", "heat_of_reaction_kj_per_mol": -120.1, "gibbs_energy_of_reaction_kj_per_mol": -117.3}
{"reaction": "C=Cc1cnccc1S + ClCl (chlorine) = C=Cc1cnc(Cl)cc1S + Cl (hydrogen chloride)", "type": "chlorination of the aromatic ring", "heat_of_reaction_kj_per_mol": -127.9, "gibbs_energy_of_reaction_kj_per_mol": -125.9}
{"reaction": "C#CCC=Cc1cccc(SC)c1 + ClCl (chlorine) = C#CCC=Cc1cc(SC)ccc1Cl + Cl (hydrogen chloride)", "type": "chlorination of the aromatic ring", "heat_of_reaction_kj_per_mol": -116.2, "gibbs_energy_of_reaction_kj_per_mol": -114.9}
{"reaction": "C#CCC=Cc1cccc(SC)c1 + C=CC=C (1,3-butadiene) = C#CCC1CC=CCC1c1cccc(SC)c1", "type": "Diels-Alder reaction with 1,3-butadiene", "heat_of_reaction_kj_per_mol": -163.5, "gibbs_energy_of_reaction_kj_per_mol": -98.3}
{"reaction": "C#CCC=Cc1cccc(SC)c1 + C (methane) = C#CC (propyne) + CC=Cc1cccc(SC)c1", "type": "exchange of groups with methane", "heat_of_reaction_kj_per_mol": 5.2, "gibbs_energy_of_reaction_kj_per_mol": -1.9}
{"reaction": "C#CCC=Cc1cccc(SC)c1 + ClCl (chlorine) = C#CCC=Cc1cc(Cl)cc(SC)c1 + Cl (hydrogen chloride)", "type": "chlorination of the aromatic ring", "heat_of_reaction_kj_per_mol": -124.2, "gibbs_energy_of_reaction_kj_per_mol": -122.0}
{"reaction": "C#CCC=Cc1cccc(SC)c1 + Br (hydrogen bromide) = C#CCCC(Br)c1cccc(SC)c1", "type": "addition of hydrogen bromide to the C=C bond", "heat_of_reaction_kj_per_mol": -67.1, "gibbs_energy_of_reaction_kj_per_mol": -19.4}
{"reaction": "C#CCC=Cc1cccc(SC)c1 + O[N+](=O)[O-] (nitric acid) = C#CCC=Cc1ccc([N+](=O)[O-])c(SC)c1 + O (water)", "type": "nitration of the aromatic ring with nitric acid", "heat_of_reaction_kj_per_mol": -106.0, "gibbs_energy_of_reaction_kj_per_mol": -100.0}
{"reaction": "C#CCC=Cc1cccc(SC)c1 + BrBr (bromine) = C#CCC(Br)C(Br)c1cccc(SC)c1", "type": "addition of bromine to the C=C bond", "heat_of_reaction_kj_per_mol": -105.9, "gibbs_energy_of_reaction_kj_per_mol": -55.9}
{"reaction": "C#CCC=Cc1cccc(SC)c1 + ClCl (chlorine) = C#CC(Cl)C=Cc1cccc(SC)c1 + Cl (hydrogen chloride)", "type": "chlorination of a saturated carbon", "heat_of_reaction_kj_per_mol": -108.6, "gibbs_energy_of_reaction_kj_per_mol": -105.8}
{"reaction": "c1[nH]cc2c1CCC2 + O[N+](=O)[O-] (nitric acid) = O=[N+]([O-])c1[nH]cc2c1CCC2 + O (water)", "type": "nitration of the aromatic ring with nitric acid", "heat_of_reaction_kj_per_mol": -139.6, "gibbs_energy_of_reaction_kj_per_mol": -133.7}
{"reaction": "c1[nH]cc2c1CCC2 + ClCl (chlorine) = Clc1[nH]cc2c1CCC2 + Cl (hydrogen chloride)", "type": "chlorination of the aromatic ring", "heat_of_reaction_kj_per_mol": -116.5, "gibbs_energy_of_reaction_kj_per_mol": -115.3}
{"reaction": "c1[nH]cc2c1CCC2 + ClCl (chlorine) = ClC1Cc2c[nH]cc2C1 + Cl (hydrogen chloride)", "type": "chlorination of a saturated carbon", "heat_of_reaction_kj_per_mol": -131.7, "gibbs_energy_of_reaction_kj_per_mol": -129.6}
{"reaction": "c1[nH]cc2c1CCC2 + ClCl (chlorine) = ClC1CCc2c[nH]cc21 + Cl (hydrogen chloride)", "type": "chlorination of a saturated carbon", "heat_of_reaction_kj_per_mol": -132.5, "gibbs_energy_of_reaction_kj_per_mol": -130.5}
{"reaction": "O=C(O)C(NC1CCC1)C1CCC1 + C (methane) = CC1CCC1 (methylcyclobutane) + O=C(O)CNC1CCC1", "type": "exchange of groups with methane", "heat_of_reaction_kj_per_mol": 23.4, "gibbs_energy_of_reaction_kj_per_mol": 12.8}
{"reaction": "O=C(O)C(NC1CCC1)C1CCC1 + [H][H] (hydrogen) = CCCCC(NC1CCC1)C(=O)O", "type": "opening of the four-membered ring with hydrogen", "heat_of_reaction_kj_per_mol": -135.1, "gibbs_energy_of_reaction_kj_per_mol": -105.7}
{"reaction": "O=C(O)C(NC1CCC1)C1CCC1 + [H][H] (hydrogen) = CCC(C)NC(C(=O)O)C1CCC1", "type": "opening of the four-membered ring with hydrogen", "heat_of_reaction_kj_per_mol": -144.2, "gibbs_energy_of_reaction_kj_per_mol": -115.4}
{"reaction": "O=C(O)C(NC1CCC1)C1CCC1 = C1CC(CNC2CCC2)C1 + O=C=O (carbon dioxide)", "type": "loss of carbon dioxide", "heat_of_reaction_kj_per_mol": -15.9, "gibbs_energy_of_reaction_kj_per_mol": -63.9}
{"reaction": "O=C(O)C(NC1CCC1)C1CCC1 + C (methane) = C1CC(CNC2CCC2)C1 + CC(=O)O (acetic acid)", "type": "exchange of groups with methane", "heat_of_reaction_kj_per_mol": 22.2, "gibbs_energy_of_reaction_kj_per_mol": 7.6}
{"reaction": "O=C(O)C(NC1CCC1)C1CCC1 + CN (methylamine) = CNC(=O)C(NC1CCC1)C1CCC1 + O (water)", "type": "condensation of the acid with methylamine", "heat_of_reaction_kj_per_mol": -34.6, "gibbs_energy_of_reaction_kj_per_mol": -33.2}
{"reaction": "O=C(O)C(NC1CCC1)C1CCC1 + CO (methanol) = COC(=O)C(NC1CCC1)C1CCC1 + O (water)", "type": "esterification with methanol", "heat_of_reaction_kj_per_mol": -21.0, "gibbs_energy_of_reaction_kj_per_mol": -17.8}
{"reaction": "O=C(O)C(NC1CCC1)C1CCC1 + ClCl (chlorine) = O=C(O)C(NC1CCC1)C1CCC1Cl + Cl (hydrogen chloride)", "type": "chlorination of a saturated carbon", "heat_of_reaction_kj_per_mol": -135.4, "gibbs_energy_of_reaction_kj_per_mol": -133.1}
{"reaction": "CC(=O)NC(O)NC(=O)c1ccccc1 + ClCl (chlorine) = CC(=O)NC(O)NC(=O)c1ccccc1Cl + Cl (hydrogen chloride)", "type": "chlorination of the aromatic ring", "heat_of_reaction_kj_per_mol": -107.3, "gibbs_energy_of_reaction_kj_per_mol": -105.1}
{"reaction": "CC(=O)NC(O)NC(=O)c1ccccc1 + O (water) = CC(=O)NC(N)O + O=C(O)c1ccccc1 (benzoic acid)", "type": "hydrolysis of the C(=O)-N bond", "heat_of_reaction_kj_per_mol": 9.1, "gibbs_energy_of_reaction_kj_per_mol": -0.1}
{"reaction": "CC(=O)NC(O)NC(=O)c1ccccc1 + O (water) = CC(=O)O (acetic acid) + NC(O)NC(=O)c1ccccc1", "type": "hydrolysis of the C(=O)-N bond", "heat_of_reaction_kj_per_mol": 10.4, "gibbs_energy_of_reaction_kj_per_mol": 2.5}
{"reaction": "CC(=O)NC(O)NC(=O)c1ccccc1 + O[N+](=O)[O-] (nitric acid) = CC(=O)NC(O)NC(=O)c1cccc([N+](=O)[O-])c1 + O (water)", "type": "nitration of the aromatic ring with nitric acid", "heat_of_reaction_kj_per_mol": -121.8, "gibbs_energy_of_reaction_kj_per_mol": -116.0}
{"reaction": "CC(=O)NC(O)NC(=O)c1ccccc1 + C (methane) = CC(=O)NC(O)NC=O + Cc1ccccc1 (toluene)", "type": "exchange of groups with methane", "heat_of_reaction_kj_per_mol": 38.9, "gibbs_energy_of_reaction_kj_per_mol": 23.8}
{"reaction": "CC(=O)NC(O)NC(=O)c1ccccc1 + O[N+](=O)[O-] (nitric acid) = CC(=O)NC(O)NC(=O)c1ccccc1[N+](=O)[O-] + O (water)", "type": "nitration of the aromatic ring with nitric acid", "heat_of_reaction_kj_per_mol": -102.5, "gibbs_energy_of_reaction_kj_per_mol": -97.2}
{"reaction": "CC(=O)NC(O)NC(=O)c1ccccc1 + ClCl (chlorine) = CC(=O)NC(O)(Cl)NC(=O)c1ccccc1 + Cl (hydrogen chloride)", "type": "chlorination of a saturated carbon", "heat_of_reaction_kj_per_mol": -134.7, "gibbs_energy_of_reaction_kj_per_mol": -131.1}
{"reaction": "CC(=O)NC(O)NC(=O)c1ccccc1 = CC(=O)NC(=O)NC(=O)c1ccccc1 + [H][H] (hydrogen)", "type": "loss of hydrogen from the alcohol", "heat_of_reaction_kj_per_mol": 16.0, "gibbs_energy_of_reaction_kj_per_mol": -18.8}
{"reaction": "NC(=O)CC(O)CCc1ccccc1 + C (methane) = CCC(O)CC(N)=O + Cc1ccccc1 (toluene)", "type": "exchange of groups with methane", "heat_of_reaction_kj_per_mol": 15.0, "gibbs_energy_of_reaction_kj_per_mol": -5.4}
{"reaction": "NC(=O)CC(O)CCc1ccccc1 = NC(=O)CC(=O)CCc1ccccc1 + [H][H] (hydrogen)", "type": "loss of hydrogen from the alcohol", "heat_of_reaction_kj_per_mol": 66.2, "gibbs_energy_of_reaction_kj_per_mol": 25.0}
{"reaction": "NC(=O)CC(O)CCc1ccccc1 + ClCl (chlorine) = NC(=O)CC(O)CCc1ccc(Cl)cc1 + Cl (hydrogen chloride)", "type": "chlorination of the aromatic ring", "heat_of_reaction_kj_per_mol": -125.2, "gibbs_energy_of_reaction_kj_per_mol": -128.1}
{"reaction": "NC(=O)CC(O)CCc1ccccc1 = NC(=O)CC=CCc1ccccc1 + O (water)", "type": "loss of water", "heat_of_reaction_kj_per_mol": 56.1, "gibbs_energy_of_reaction_kj_per_mol": 0.7}
{"reaction": "NC(=O)CC(O)CCc1ccccc1 + C (methane) = CC(O)CC(N)=O + CCc1ccccc1 (ethylbenzene)", "type": "exchange of groups with methane", "heat_of_reaction_kj_per_mol": 15.3, "gibbs_energy_of_reaction_kj_per_mol": -3.4}
{"reaction": "NC(=O)CC(O)CCc1ccccc1 + ClCl (chlorine) = NC(=O)CC(O)CCc1ccccc1Cl + Cl (hydrogen chloride)", "type": "chlorination of the aromatic ring", "heat_of_reaction_kj_per_mol": -128.7, "gibbs_energy_of_reaction_kj_per_mol": -130.4}
{"reaction": "NC(=O)CC(O)CCc1ccccc1 + ClCl (chlorine) = NC(=O)C(Cl)C(O)CCc1ccccc1 + Cl (hydrogen chloride)", "type": "chlorination of a saturated carbon", "heat_of_reaction_kj_per_mol": -114.0, "gibbs_energy_of_reaction_kj_per_mol": -114.5}
{"reaction": "NC(=O)CC(O)CCc1ccccc1 + O (water) = N (ammonia) + O=C(O)CC(O)CCc1ccccc1", "type": "hydrolysis of the C(=O)-N bond", "heat_of_reaction_kj_per_mol": 5.3, "gibbs_energy_of_reaction_kj_per_mol": 0.9}